Calculated electron affinities of radicals (gas phase, 298.15 K, ±0.02 eV)

| radical | anion | electron affinity (eV) |
| --- | --- | --- |
| CCCC=NCC[NH] | CCCC=NCC[NH-] | 1.001 |
| [O]CC1CCCC1 | [O-]CC1CCCC1 | 1.886 |
| [S]C1CCC(C2CC2)C1 | [S-]C1CCC(C2CC2)C1 | 2.149 |
| [C]#Cn1cnc(CC)n1 | [C-]#Cn1cnc(CC)n1 | 3.466 |